# Geometry (computed, gas phase, Å, at the energy minimum)

## CC(=O)[C@@](N)(O)CC#N, C5H8N2O2

Rotational constants (GHz): 2.007, 1.468, 1.253

17
C5H8N2O2
N -1.6989 -0.2607 -0.6206
O -0.8397 1.8073 0.2089
H 0.6356 -0.5061 -1.6550
N 2.7933 1.3962 -0.4101
H 0.6371 -2.1074 1.9104
C 0.5696 -1.6155 0.9455
C 0.4889 0.4968 -1.2592
H 1.5763 -1.4946 0.5415
H -2.0562 0.1871 -1.4562
H -0.0112 -2.2094 0.2438
H -2.4406 -0.2116 0.0677
H -0.7706 1.8554 1.1741
C 1.7721 1.0243 -0.8031
C -0.5553 0.4820 -0.1364
C -0.0419 -0.2596 1.1169
H 0.1068 1.1309 -2.0591
O -0.1652 0.2848 2.1909

## CC(=O)[C@@](N)(O)Cc1ccc([N+](=O)[O-])cc1, C10H12N2O4

Rotational constants (GHz): 1.664, 0.223, 0.210

28
C10H12N2O4
C 2.3271 -1.3655 1.7403
H -0.2054 2.2213 0.3086
H 1.4215 0.3286 -0.9606
C -0.8586 1.5231 -0.1973
C -1.6724 -0.7209 -0.5055
C -1.7225 1.9860 -1.1817
O -3.4567 2.7418 -3.1158
C 3.1221 -0.2986 2.4306
N 2.0653 -0.0149 -0.2585
O 1.0196 -2.1372 -0.1042
N -3.4710 1.5485 -2.8503
H -3.2062 -0.9527 -2.0065
H -0.3410 -1.0614 1.8326
H 3.4346 -0.6551 3.4071
H -1.7645 3.0272 -1.4591
H -1.6407 -1.7694 -0.2492
O 2.3938 -2.5354 2.0530
H 2.5661 0.6313 2.5098
H 1.3122 -2.8730 0.4540
C -2.5424 -0.2776 -1.4904
C -2.5505 1.0717 -1.8108
C -0.8227 0.1721 0.1523
H 4.0032 -0.0843 1.8256
C 0.1371 -0.3117 1.2021
H 0.4372 0.5257 1.8306
H 2.8174 -0.4773 -0.7545
O -4.1951 0.7236 -3.3875
C 1.3924 -0.9657 0.5854

## CC(=O)C[C@@](N)(O)C(=O)O, C5H9NO4

Rotational constants (GHz): 2.492, 0.872, 0.780

19
C5H9NO4
C 0.3112 0.6873 -0.2376
C -0.8871 -0.5353 -2.0378
H 2.4912 1.6427 1.2203
C 0.5117 0.8511 1.2569
H -0.8168 -2.3903 0.0384
H 1.2506 0.4777 -0.7454
O -2.0999 -0.1821 -2.4620
H -1.7553 0.1878 0.9361
H -2.6193 0.0199 -1.6672
C -0.6684 -0.4559 -0.5162
H -0.0916 1.6221 -0.6336
H 2.3790 -0.0730 1.5781
H 1.9273 1.1116 2.8324
C 1.9163 0.8963 1.7690
O -0.0075 -0.8801 -2.7792
H 0.6225 -2.0103 -0.6313
N -0.0923 -1.6830 0.0097
O -0.4505 0.9412 1.9970
O -1.9210 -0.2280 0.0724

## CC(=O)C[C@@](N)(O)C(C)(C)C, C8H17NO2

Rotational constants (GHz): 1.919, 0.704, 0.657

28
C8H17NO2
H 3.0799 -2.4692 -0.6200
H -3.1646 1.3147 0.7960
H -2.1323 0.7629 2.1020
H 0.6661 -1.5787 -0.2936
C 0.9591 -0.5430 -0.4706
H 0.7528 -0.3314 -1.5217
C 2.4593 -0.4588 -0.3042
C -1.9012 -1.0692 0.1671
N 0.3696 -0.0097 1.7969
H -0.0851 0.6449 2.4190
H 1.5032 1.7760 0.3895
C -2.1257 1.2195 1.1121
H 2.9449 -1.5298 -2.0962
H -1.1429 0.3499 -2.0796
C -1.6331 0.9302 -1.2976
H -2.9887 -1.0509 0.0895
H 1.3594 0.0352 2.0050
C 3.2626 -1.4858 -1.0549
C -1.3657 0.3609 0.0965
H -1.2965 1.9612 -1.3723
H -1.5289 -1.6835 -0.6531
H -1.6291 -1.5415 1.1096
H -1.6962 2.2178 1.1804
H -2.7050 0.8969 -1.4962
H 4.3200 -1.2498 -0.9918
C 0.1526 0.4030 0.4237
O 3.0017 0.3814 0.3895
O 0.5638 1.7466 0.1752

## CC(=O)C[C@@](N)(O)CC#N, C6H10N2O2

Rotational constants (GHz): 1.556, 1.171, 0.855

20
C6H10N2O2
H 0.2664 -1.1330 -0.8619
C -0.9637 -0.1709 0.6300
C 1.5072 0.2885 0.1528
C 0.3760 -0.7154 0.1388
C -1.4359 0.6918 -1.6700
H 2.3839 0.0671 -1.7622
H 3.0065 -1.0553 -0.5659
H 3.5013 0.6614 -0.5090
C 2.6871 -0.0245 -0.7181
H -1.6320 -1.9990 1.1420
H 0.6731 -1.5376 0.7974
H -2.4767 1.2473 0.0632
H -2.8140 -0.9036 0.9266
C -1.4614 0.9981 -0.2421
H -0.8366 1.8713 -0.0635
O -0.8554 0.2965 1.9640
H -0.1032 0.9049 1.9820
O 1.4620 1.2954 0.8351
N -1.3561 0.4449 -2.7966
N -1.9286 -1.2279 0.5575